**Isomers (calculated, gas phase, 298.15 K)**

C7H15O2P (±0.02 eV):

isomer                   enthalpy above the lowest of these (eV)
CO[C@@]1(P(C)C)CCOC1     2.048
CCC[C@@H](C(=O)O)P(C)C   0.212
C=CC[C@@H](O)CP(C)(C)=O  0.000

C10H9N3O5S (±0.04 eV):

isomer                                       enthalpy above the lowest of these (eV)
COc1ccc(S(=O)(=O)c2ncno2)cc1/C=N/O           3.841
COc1cc2nncc(C(=O)OCC[N+](=O)[O-])c2s1        3.558
NS(=O)(=O)c1cccc(Oc2ccc[nH]2)c1[N+](=O)[O-]  3.471
CC(=O)c1ccc(N)cc1S(=O)(=O)N(C#N)C(=O)O       0.186
CSc1cn(C(=O)O)c(O)c1OC(=O)n1cccn1            0.000

C13H13ClO (±0.011 eV):

isomer                               enthalpy above the lowest of these (eV)
COc1ccc([C@H]2C=C[C@H](Cl)C=C2)cc1   0.017
COc1ccc([C@H]2C=C[C@@H](Cl)C=C2)cc1  0.000

C8H16N2O3 (±0.01 eV):

isomer                           enthalpy above the lowest of these (eV)
CO/C(CC(C)(C)C)=N\C[N+](=O)[O-]  0.176
CO/C(CC(C)(C)C)=N/C[N+](=O)[O-]  0.000

C9H14O3S (±0.01 eV):

isomer                           enthalpy above the lowest of these (eV)
C=C/C=C\CO[C@@H](C=C)S(C)(=O)=O  0.025
C=C/C=C/CO[C@@H](C=C)S(C)(=O)=O  0.000

C7H8O6 (±0.01 eV):

isomer                            enthalpy above the lowest of these (eV)
CC(=O)O[C@@H](O)/C=C\C(=O)C(=O)O  0.067
CC(=O)O[C@@H](O)/C=C/C(=O)C(=O)O  0.000